Electron affinities of radicals (computed, isolated molecules, 298.15 K, ±0.5 kcal/mol)

radical: anion; electron affinity (kcal/mol)
[NH]S(=O)(=O)c1ncc(F)c(OC(F)(F)F)n1: [NH-]S(=O)(=O)c1ncc(F)c(OC(F)(F)F)n1; 86.7
O=C[CH]C(=S)CF: O=C[CH-]C(=S)CF; 73.8
[CH2]S(=O)(=O)C(C)(C)CC=C: C=CCC(C)(C)S([CH2-])(=O)=O; 54.0